Proton affinities, calculated (gas phase, 298.15 K, ±0.5 kcal/mol)

COCCC(O)CO

ion formed       atom  proton affinity (kcal/mol)
COCCC([OH2+])CO  O     213.1
C[OH+]CCC(O)CO   O     211.4

COCN=CCCO

ion formed     atom  proton affinity (kcal/mol)
COC[NH+]=CCCO  N     228.0
C[OH+]CN=CCCO  O     198.0

CP(C)C1(C)CCC1

ion formed          atom  proton affinity (kcal/mol)
C[PH+](C)C1(C)CCC1  P     233.9